# Reaction enthalpies from bond strengths (computed, gas phase, 298.15 K, bond dissociation enthalpies in kcal/mol, machine-learned potential, ±0.5 kcal/mol)

C#CCc1ccc(CC=C)o1 + hydrogen ([H][H]) → propyne (C#CC) + 2-allylfuran (C=CCc1ccco1); broken C-C in C#CCc1ccc(CC=C)o1 99.7, H-H in hydrogen ([H][H]) 104.1; formed C-H in propyne (C#CC) 91.5, C-H in 2-allylfuran (C=CCc1ccco1) 119.5; ΔH 203.8 - 211.0 = -7.2 kcal/mol